## Isomers, calculated (isolated molecules, 298.15 K)

### C13H13NO2 (±1.1 kJ/mol)

isomer,enthalpy above the lowest of these (kJ/mol)
CC#C/C=N\OC(=O)Cc1ccc(C)cc1,0
CC#C/C=N/OC(=O)Cc1ccc(C)cc1,3

### C8H14FNOS (±0.9 kJ/mol)

isomer,enthalpy above the lowest of these (kJ/mol)
C=C[C@@H]1CC[C@@H](F)SC[C@H]1NO,0
C=C[C@@H]1CC[C@H](F)SC[C@@H]1NO,6
C=C[C@@H]1CC[C@H](F)SC[C@H]1NO,8
C=C[C@@H]1CC[C@@H](F)SC[C@@H]1NO,11

### C10H19NOS (±1 kJ/mol)

isomer,enthalpy above the lowest of these (kJ/mol)
C1CNC[C@@H](SC[C@@H]2CCOC2)C1,0
C1CNC[C@@H](SC[C@H]2CCOC2)C1,1

### C8H16BNO2 (±0.9 kJ/mol)

isomer,enthalpy above the lowest of these (kJ/mol)
OB(O)[C@@H]1CC[C@H]2CC[C@H]2NC1,0
OB(O)[C@@H]1CC[C@@H]2CC[C@H]2NC1,3
OB(O)[C@@H]1CC[C@@H]2CC[C@@H]2NC1,9
OB(O)[C@@H]1CC[C@H]2CC[C@@H]2NC1,11

### C8H13OP (±0.8 kJ/mol)

isomer,enthalpy above the lowest of these (kJ/mol)
CC#CC/C(O)=C/P(C)C,0
CC#CC/C(O)=C\P(C)C,12

### C7H9NOS (±0.8 kJ/mol)

isomer,enthalpy above the lowest of these (kJ/mol)
N#C[C@@H]1C[C@@H](S)CCC1=O,0
N#C[C@@H]1C[C@H](S)CCC1=O,4

### C9H18N2O (±2 kJ/mol)

isomer,enthalpy above the lowest of these (kJ/mol)
CN(C)[C@H]1CC[C@H](C(N)=O)CC1,0
CC(=O)N[C@@H]1CCCCCNC1,19
CN(C)CN(C)C(=O)CC1CC1,149

### C4H8OS (±0.7 kJ/mol)

isomer,enthalpy above the lowest of these (kJ/mol)
CO/C=C/CS,0
CO/C=C\CS,6